# Molecules in contact, computed (isolated molecules, best geometry found, against the relaxed molecules far apart, from a machine-learned potential, ±0.1 kcal/mol)

pair: interaction energy (kcal/mol), closest contact
O=C(S)CCl with chloromethane (CCl): -3.3, O···H 2.45 Å